A molecule relaxed and distorted: calculated positions (Å); atoms in the order of the SMILES, hydrogens last

**CC[C@H]1CN1c1ccc(OC)cc1**

Relaxed:
28
positions
C -2.754 -1.502 -2.387
C -3.077 -0.062 -2.015
C -1.893 0.631 -1.407
C -2.027 1.671 -0.357
N -1.598 0.317 -0.012
C -0.245 0.132 0.355
C 0.335 0.890 1.363
C 1.644 0.647 1.783
C 2.383 -0.367 1.184
O 3.667 -0.688 1.512
C 4.266 0.070 2.540
C 1.806 -1.131 0.168
C 0.507 -0.885 -0.239
H -3.612 -1.998 -2.838
H -2.463 -2.063 -1.500
H -1.931 -1.544 -3.100
H -3.400 0.495 -2.896
H -3.899 -0.036 -1.297
H -1.021 0.728 -2.049
H -3.009 1.948 -0.001
H -1.274 2.450 -0.321
H -0.239 1.675 1.836
H 2.065 1.254 2.569
H 5.270 -0.326 2.661
H 4.324 1.127 2.272
H 3.720 -0.034 3.480
H 2.394 -1.915 -0.288
H 0.062 -1.486 -1.021

7.904 eV higher:
28
positions
C -2.718 -1.460 -2.365
C -3.098 0.045 -2.070
C -1.802 0.618 -1.477
C -1.901 1.725 -0.361
N -1.485 0.327 0.028
C -0.264 0.114 0.253
C 0.308 0.984 1.294
C 1.804 0.625 1.826
C 2.215 -0.397 1.120
O 3.711 -0.683 1.466
C 4.490 0.037 2.633
C 1.908 -1.125 0.240
C 0.528 -0.915 -0.309
H -3.527 -2.103 -2.756
H -2.280 -2.066 -1.496
H -1.959 -1.564 -3.178
H -3.475 0.535 -2.818
H -3.963 -0.060 -1.326
H -1.000 0.679 -2.117
H -3.056 1.937 -0.026
H -1.234 2.390 -0.408
H -0.303 1.637 1.874
H 2.073 1.316 2.503
H 5.355 -0.297 2.711
H 4.397 1.168 2.421
H 3.809 0.059 3.484
H 2.345 -2.041 -0.299
H 0.059 -1.553 -1.021